Proton affinities, computed (isolated molecules, 298.15 K, from a machine-learned potential, ±0.02 eV)

CSCCc1cccc(C=O)c1

{"ion_formed": "C[SH+]CCc1cccc(C=O)c1", "atom": "S", "proton_affinity_ev": 8.852}
{"ion_formed": "CSCCc1cccc(C=[OH+])c1", "atom": "O", "proton_affinity_ev": 8.833}

FC(F)(F)c1cncc(C2CC2)c1

{"ion_formed": "FC(F)(F)c1c[nH+]cc(C2CC2)c1", "atom": "N", "proton_affinity_ev": 9.490}

CC(=O)Oc1cccnc1Br

{"ion_formed": "CC(=O)Oc1ccc[nH+]c1Br", "atom": "N", "proton_affinity_ev": 9.414}
{"ion_formed": "CC(=[OH+])Oc1cccnc1Br", "atom": "O", "proton_affinity_ev": 8.349}

C=CC(F)OCC=Cc1ccco1

{"ion_formed": "C=CC(F)[OH+]CC=Cc1ccco1", "atom": "O", "proton_affinity_ev": 8.663}

ClCSSCC1CO1

{"ion_formed": "ClCSSCC1C[OH+]1", "atom": "O", "proton_affinity_ev": 8.605}
{"ion_formed": "ClC[SH+]SCC1CO1", "atom": "S", "proton_affinity_ev": 8.319}
{"ion_formed": "ClCS[SH+]CC1CO1", "atom": "S", "proton_affinity_ev": 8.188}

COC1CCN(CCC2(C(=O)O)CCCCC2)C1

{"ion_formed": "COC1CC[NH+](CCC2(C(=O)O)CCCCC2)C1", "atom": "N", "proton_affinity_ev": 10.256}
{"ion_formed": "C[OH+]C1CCN(CCC2(C(=O)O)CCCCC2)C1", "atom": "O", "proton_affinity_ev": 9.437}

NC(=O)CC(=O)Br

{"ion_formed": "NC(=[OH+])CC(=O)Br", "atom": "O", "proton_affinity_ev": 8.850}
{"ion_formed": "NC(=O)CC(=[OH+])Br", "atom": "O", "proton_affinity_ev": 7.755}

C#CCC1CN1

{"ion_formed": "C#CCC1C[NH2+]1", "atom": "N", "proton_affinity_ev": 9.635}